Bond strengths (computed, gas phase, 298.15 K, ±0.4 kcal/mol)

N#CCCN=[N+]=[N-]:

| bond | radicals formed | bond dissociation enthalpy (kcal/mol) |
| --- | --- | --- |
| C-N | [CH2]CC#N + [N]=[N+]=[N-] | 71.7 |
| C-C | [CH2]C#N + [CH2]N=[N+]=[N-] | 73.5 |
| C-H | N#CC[CH]N=[N+]=[N-] + [H] | 92.0 |
| C-H | N#C[CH]CN=[N+]=[N-] + [H] | 94.4 |
| C-C | [C]#N + [CH2]CN=[N+]=[N-] | 120.1 |

C=Cc1nc(C)cs1:

| bond | radicals formed | bond dissociation enthalpy (kcal/mol) |
| --- | --- | --- |
| C-H | [CH2]c1csc(C=C)n1 + [H] | 90.4 |
| C-H | C=[C]c1nc(C)cs1 + [H] | 104.3 |
| C-C | C=Cc1n[c]cs1 + [CH3] | 107.0 |
| C-H | [CH]=Cc1nc(C)cs1 + [H] | 112.6 |
| C-C | [CH]=C + Cc1cs[c]n1 | 116.8 |
| C-H | C=Cc1nc(C)[c]s1 + [H] | 118.1 |